Conformers (computed, gas phase, atoms numbered as in the SMILES, hydrogens last, ±0.1 kcal/mol)

**COC(=O)C[C@@H](Oc1ccccc1)C(=O)O**

conformer: shape | ΔE (kcal/mol)
- 1: C1-O2-C3-O4 -1°; O2-C3-C5-C6 162°; C3-C5-C6-O7 -51°; C5-C6-O7-C8 -167°; C6-O7-C8-C9 -1°; hydrogen bond O16-H···O4 1.84 Å | 0.00
- 2: C1-O2-C3-O4 0°; O2-C3-C5-C6 -150°; C3-C5-C6-O7 70°; C5-C6-O7-C8 -168°; C6-O7-C8-C9 -178° | 0.40
- 3: C1-O2-C3-O4 2°; O2-C3-C5-C6 46°; C3-C5-C6-O7 60°; C5-C6-O7-C8 -166°; C6-O7-C8-C9 -2° | 0.96
- 4: C1-O2-C3-O4 1°; O2-C3-C5-C6 156°; C3-C5-C6-O7 169°; C5-C6-O7-C8 -82°; C6-O7-C8-C9 -180° | 1.05
- 5: C1-O2-C3-O4 1°; O2-C3-C5-C6 176°; C3-C5-C6-O7 180°; C5-C6-O7-C8 -152°; C6-O7-C8-C9 -6° | 1.49

**C#CC/C=C/N(C)CCc1ccccc1**

- 1: C2-C3-C4-C5 -6°; C4-C5-N6-C7 -4°; C5-N6-C8-C9 64°; N6-C8-C9-C10 59°; C8-C9-C10-C11 76° | 0.00
- 2: C2-C3-C4-C5 0°; C4-C5-N6-C7 -7°; C5-N6-C8-C9 83°; N6-C8-C9-C10 -60°; C8-C9-C10-C11 106° | 0.01
- 3: C2-C3-C4-C5 -4°; C4-C5-N6-C7 -8°; C5-N6-C8-C9 74°; N6-C8-C9-C10 -178°; C8-C9-C10-C11 -95° | 0.03
- 4: C2-C3-C4-C5 -123°; C4-C5-N6-C7 -7°; C5-N6-C8-C9 73°; N6-C8-C9-C10 -179°; C8-C9-C10-C11 88° | 0.48
- 5: C2-C3-C4-C5 117°; C4-C5-N6-C7 -6°; C5-N6-C8-C9 75°; N6-C8-C9-C10 -178°; C8-C9-C10-C11 92° | 0.61

**C#CC/C=C\N(C)CCc1ccccc1**

- 1: C2-C3-C4-C5 105°; C4-C5-N6-C7 164°; C5-N6-C8-C9 152°; N6-C8-C9-C10 -65°; C8-C9-C10-C11 -86° | 0.00
- 2: C2-C3-C4-C5 -128°; C4-C5-N6-C7 -15°; C5-N6-C8-C9 -66°; N6-C8-C9-C10 -53°; C8-C9-C10-C11 96° | 0.26
- 3: C2-C3-C4-C5 106°; C4-C5-N6-C7 162°; C5-N6-C8-C9 -65°; N6-C8-C9-C10 179°; C8-C9-C10-C11 -84° | 0.96
- 4: C2-C3-C4-C5 88°; C4-C5-N6-C7 4°; C5-N6-C8-C9 -78°; N6-C8-C9-C10 178°; C8-C9-C10-C11 91° | 1.42
- 5: C2-C3-C4-C5 142°; C4-C5-N6-C7 10°; C5-N6-C8-C9 90°; N6-C8-C9-C10 -57°; C8-C9-C10-C11 -75° | 1.56

**FC(F)(F)Nc1onc2c1C[C@@H]1CCC[C@@H]21**

- 1: F1-C2-N5-C6 -178°; C2-N5-C6-O7 165° | 0.00
- 2: F1-C2-N5-C6 74°; C2-N5-C6-O7 -41° | 2.92